## Computed conformers (gas phase, atoms numbered as in the SMILES, hydrogens last, from a machine-learned potential, ±0.4 kJ/mol)

### N[C@H](C(=O)NCC(=O)O)[C@@H]1CO1

conformer	shape	energy above the lowest (kJ/mol)
1	H13-N1-C2-C3 -143°; N1-C2-C3-O4 20°; C2-C3-N5-C6 -167°; C3-N5-C6-C7 75°; N5-C6-C7-O8 6°; hydrogen bond N1-H···O4 2.14 Å; hydrogen bond N5-H···O12 2.07 Å	0.0
2	H13-N1-C2-C3 34°; N1-C2-C3-O4 -2°; C2-C3-N5-C6 166°; C3-N5-C6-C7 -68°; N5-C6-C7-O8 -8°; hydrogen bond N5-H···O12 2.09 Å	0.8
3	H13-N1-C2-C3 -173°; N1-C2-C3-O4 -164°; C2-C3-N5-C6 175°; C3-N5-C6-C7 -173°; N5-C6-C7-O8 0°	0.9
4	H13-N1-C2-C3 22°; N1-C2-C3-O4 -10°; C2-C3-N5-C6 164°; C3-N5-C6-C7 -69°; N5-C6-C7-O8 -5°; hydrogen bond N1-H···O4 2.17 Å; hydrogen bond N5-H···O12 2.19 Å	2.7
5	H13-N1-C2-C3 -48°; N1-C2-C3-O4 14°; C2-C3-N5-C6 -172°; C3-N5-C6-C7 71°; N5-C6-C7-O8 -167°; hydrogen bond N5-H···O12 2.08 Å	8.6

### N[C@H](C(=O)NCC(F)(F)F)C1CC1

conformer	shape	energy above the lowest (kJ/mol)
1	H14-N1-C2-C3 164°; N1-C2-C3-O4 158°; C2-C3-N5-C6 180°; C3-N5-C6-C7 -106°; N5-C6-C7-F8 -179°	0.0
2	H14-N1-C2-C3 -89°; N1-C2-C3-O4 163°; C2-C3-N5-C6 177°; C3-N5-C6-C7 -106°; N5-C6-C7-F8 -59°; hydrogen bond N5-H···N1 2.11 Å	5.1
3	H14-N1-C2-C3 82°; N1-C2-C3-O4 -163°; C2-C3-N5-C6 174°; C3-N5-C6-C7 -107°; N5-C6-C7-F8 -179°	6.2
4	H14-N1-C2-C3 80°; N1-C2-C3-O4 -161°; C2-C3-N5-C6 174°; C3-N5-C6-C7 -105°; N5-C6-C7-F8 60°	6.2
5	H14-N1-C2-C3 170°; N1-C2-C3-O4 162°; C2-C3-N5-C6 -178°; C3-N5-C6-C7 -110°; N5-C6-C7-F8 -179°	7.0